# Bonds broken and formed (computed, isolated molecules, 298.15 K, bond dissociation enthalpies in kJ/mol, ±2 kJ/mol)

C#Cc1ccc(C#C)s1 + OO (hydrogen peroxide) → C#Cc1ccc(O)s1 + C#CO (hydroxyacetylene); broken C-C in C#Cc1ccc(C#C)s1 603, O-O in OO (hydrogen peroxide) 210; formed C-O in C#Cc1ccc(O)s1 463, C-O in C#CO (hydroxyacetylene) 512; ΔH 813 - 975 = -162 kJ/mol

C=Cc1ccc(Br)s1 + O (water) → Oc1ccc(Br)s1 + C=C (ethylene); broken C-C in C=Cc1ccc(Br)s1 511, O-H in O (water) 496; formed C-O in Oc1ccc(Br)s1 461, C-H in C=C (ethylene) 462; ΔH 1007 - 923 = 84 kJ/mol